**Enthalpies of homolysis of C#Cc1coc(C(=O)OC)n1 (computed, gas phase, 298.15 K, ±0.5 kcal/mol)**

bond,radicals formed,enthalpy of homolysis (kcal/mol)
C-C,[C]#C + COC(=O)c1n[c]co1,144.6
C-H,[C]#Cc1coc(C(=O)OC)n1 + [H],131.6
C-H,C#Cc1[c]oc(C(=O)OC)n1 + [H],122.2
C-C,C#Cc1co[c]n1 + CO[C]=O,108.8
C-O,C#Cc1coc([C]=O)n1 + C[O],100.8
C-H,C#Cc1coc(C(=O)O[CH2])n1 + [H],99.6
C-O,C#Cc1coc(C([O])=O)n1 + [CH3],89.9